Electron affinities of radicals, computed (isolated molecules, 298.15 K, ±3 kJ/mol)

| radical | anion | electron affinity (kJ/mol) |
| --- | --- | --- |
| O=S(=O)([C]1CCCCO1)C1CCCCC1 | O=S(=O)([C-]1CCCCO1)C1CCCCC1 | 154 |
| O=S(=O)([C]1CCCCC1)C1CCCCO1 | O=S(=O)([C-]1CCCCC1)C1CCCCO1 | 179 |
| [C]#Cc1ccc2ccc(C=C)cc2n1 | [C-]#Cc1ccc2ccc(C=C)cc2n1 | 341 |